**Calculated bond dissociation enthalpies of CC(=O)c1cccc(C(=O)CS(C)(=O)=O)c1 (isolated molecules, 298.15 K, machine-learned potential, ±3 kJ/mol)**

| bond | radicals formed | bond dissociation enthalpy (kJ/mol) |
| --- | --- | --- |
| C-S | [CH2]C(=O)c1cccc(C(C)=O)c1 + C[S](=O)=O | 272 |
| C-S | CC(=O)c1cccc(C(=O)C[S](=O)=O)c1 + methyl radical ([CH3]) | 312 |
| C-C | CC(=O)c1cccc([C]=O)c1 + [CH2]S(C)(=O)=O | 361 |
| C-C | methyl radical ([CH3]) + CS(=O)(=O)CC(=O)c1cccc([C]=O)c1 | 361 |
| C-H | [CH2]C(=O)c1cccc(C(=O)CS(C)(=O)=O)c1 + hydrogen atom ([H]) | 403 |
| C-C | acetyl radical (C[C]=O) + CS(=O)(=O)CC(=O)c1c[c]ccc1 | 411 |
| C-H | CC(=O)c1cccc(C(=O)[CH]S(C)(=O)=O)c1 + hydrogen atom ([H]) | 416 |
| C-C | CC(=O)c1c[c]ccc1 + CS(=O)(=O)C[C]=O | 423 |
| C-H | [CH2]S(=O)(=O)CC(=O)c1cccc(C(C)=O)c1 + hydrogen atom ([H]) | 438 |
| C-H | CC(=O)c1[c]c(C(=O)CS(C)(=O)=O)ccc1 + hydrogen atom ([H]) | 466 |
| C-H | CC(=O)c1cc[c]c(C(=O)CS(C)(=O)=O)c1 + hydrogen atom ([H]) | 472 |
| C-H | CC(=O)c1c[c]cc(C(=O)CS(C)(=O)=O)c1 + hydrogen atom ([H]) | 473 |
| C-H | CC(=O)c1[c]ccc(C(=O)CS(C)(=O)=O)c1 + hydrogen atom ([H]) | 474 |